Heats of reaction (calculated, gas phase, 298.15 K, machine-learned potential, ±0.7 kcal/mol)

reaction	type	reaction enthalpy (kcal/mol)
CSCNC(=O)NCOC(C)=O + ClCl -> CC(=O)OCNC(=O)NCSCCl + Cl	chlorination of a saturated carbon	-24.8
C=Cc1ccc(C(N)=O)nn1 + C -> C=C + Cc1ccc(C(N)=O)nn1	exchange of groups with methane	5.9
CP(C)C1NC1CCO + ClCl -> CP(C)C1NC1CC(O)Cl + Cl	chlorination of a saturated carbon	-32.9